Calculated proton affinities (gas phase, 298.15 K, ±2 kJ/mol)

NC(=O)C1CC(=O)N(Br)C1:

ion formed	atom	proton affinity (kJ/mol)
NC(=O)C1CC(=[OH+])N(Br)C1	O	885.7
NC(=[OH+])C1CC(=O)N(Br)C1	O	866.1

Nc1cocc1Br:

ion formed	atom	proton affinity (kJ/mol)
[NH3+]c1cocc1Br	N	856.6